## Isomers (computed, isolated molecules, 298.15 K, ±0.3 kcal/mol)

### C15H28N2S

| isomer | enthalpy above the lowest of these (kcal/mol) |
| --- | --- |
| CC[C@@H]1CCC[C@@H]2[C@@H](NC)CN[C@@H]3CSCC[C@@]123 | 0.0 |
| CC[C@@H]1CCC[C@@H]2[C@@H](NC)CN[C@H]3CSCC[C@]132 | 5.0 |
| CC[C@@H]1CCC[C@@H]2[C@H](NC)CN[C@@H]3CSCC[C@]123 | 5.2 |
| CC[C@@H]1CCC[C@@H]2[C@@H](NC)CN[C@H]3CSCC[C@@]132 | 15.3 |

### C12H20Si

| isomer | enthalpy above the lowest of these (kcal/mol) |
| --- | --- |
| CC#C[C@@H]1C=CCC[C@@H]1[Si](C)(C)C | 0.0 |
| CC#C[C@@H]1C=CCC[C@H]1[Si](C)(C)C | 0.7 |

### C18H28N4O

| isomer | enthalpy above the lowest of these (kcal/mol) |
| --- | --- |
| O=C(N[C@@H]1CCCN1)[C@@H]1CCC[C@@H]2CCCc3nc[nH]c3C[C@H]21 | 0.0 |
| O=C(N[C@@H]1CCCN1)[C@@H]1CCC[C@@H]2CCCc3nc[nH]c3C[C@@H]21 | 2.8 |
| O=C(N[C@@H]1CCCN1)[C@H]1CCC[C@@H]2CCCc3nc[nH]c3C[C@@H]21 | 5.0 |
| O=C(N[C@@H]1CCCN1)[C@@H]1CCC[C@H]2CCCc3nc[nH]c3C[C@@H]21 | 8.3 |

### C10H18S

| isomer | enthalpy above the lowest of these (kcal/mol) |
| --- | --- |
| C1CC[C@@H]2CCCS[C@H]2CC1 | 0.0 |
| C1CC[C@@H]2CCCS[C@@H]2CC1 | 3.0 |